Vibrations (computed, isolated molecules, harmonic):

NC(=O)/C(O)=C\C(=O)Cc1ccc(N)cc1, C11H12N2O3:

Vibrational wavenumbers, cm⁻¹: 20, 24, 30, 75, 106, 135, 186, 208, 271, 281, 300, 323, 396, 401, 416, 416, 421, 468, 506, 520, 553, 587, 623, 649, 662, 709, 745, 757, 785, 785, 807, 831, 847, 852, 858, 881, 945, 954, 972, 975, 1034, 1088, 1120, 1146, 1174, 1200, 1216, 1227, 1288, 1303, 1309, 1334, 1348, 1361, 1404, 1472, 1477, 1490, 1559, 1630, 1634, 1657, 1666, 1675, 1718, 1748, 3055, 3118, 3167, 3168, 3174, 3183, 3185, 3282, 3483, 3569, 3671, 3673
Zero-point energy: 581.9 kJ/mol
Entropy at 298.15 K (vibrations below 60 cm^-1 counted as 60): 506.3 J/(mol K)
Rotational constants (GHz): 1.007, 0.247, 0.231

C=C(C)/C=C/c1ccc(Cl)cc1, C11H11Cl:

Vibrational wavenumbers, cm⁻¹: 20, 55, 88, 145, 182, 210, 220, 261, 338, 342, 412, 417, 468, 500, 509, 537, 643, 697, 702, 730, 832, 834, 850, 872, 881, 908, 961, 979, 989, 1001, 1032, 1044, 1068, 1121, 1124, 1199, 1232, 1283, 1318, 1324, 1349, 1356, 1415, 1435, 1451, 1491, 1506, 1531, 1611, 1641, 1659, 1686, 3036, 3098, 3134, 3146, 3155, 3164, 3180, 3195, 3212, 3214, 3238
Zero-point energy: 485.9 kJ/mol
Entropy at 298.15 K (vibrations below 60 cm^-1 counted as 60): 445.6 J/(mol K)
Rotational constants (GHz): 3.307, 0.280, 0.259

Cc1ccccc1O[C@@H](C#Cc1ncn[nH]1)CC(C)C, C16H19N3O:

Vibrational wavenumbers, cm⁻¹: 14, 18, 32, 34, 45, 56, 97, 126, 135, 150, 168, 197, 206, 235, 257, 264, 277, 299, 329, 392, 413, 429, 444, 455, 487, 512, 552, 558, 569, 575, 617, 670, 692, 726, 737, 762, 776, 820, 842, 860, 895, 906, 933, 944, 960, 976, 978, 988, 988, 1007, 1024, 1066, 1072, 1084, 1104, 1138, 1145, 1161, 1180, 1181, 1205, 1216, 1222, 1267, 1274, 1291, 1302, 1310, 1324, 1340, 1359, 1368, 1384, 1405, 1409, 1415, 1419, 1425, 1477, 1477, 1480, 1486, 1495, 1502, 1507, 1512, 1520, 1535, 1577, 1639, 1653, 2314, 3024, 3027, 3031, 3035, 3041, 3050, 3089, 3097, 3104, 3104, 3110, 3113, 3132, 3175, 3189, 3206, 3216, 3276, 3668
Zero-point energy: 851.5 kJ/mol
Entropy at 298.15 K (vibrations below 60 cm^-1 counted as 60): 606.4 J/(mol K)
Rotational constants (GHz): 0.358, 0.210, 0.146

CC(C)(C)c1cccc(/C=C/CCO)c1, C14H20O:

Vibrational wavenumbers, cm⁻¹: 8, 37, 58, 81, 100, 124, 163, 211, 231, 263, 271, 298, 308, 321, 327, 338, 361, 386, 388, 415, 456, 484, 519, 535, 624, 630, 712, 717, 798, 825, 842, 877, 914, 918, 922, 931, 946, 956, 962, 991, 1000, 1013, 1022, 1048, 1054, 1094, 1115, 1128, 1148, 1198, 1207, 1223, 1235, 1246, 1247, 1308, 1316, 1325, 1347, 1354, 1368, 1381, 1400, 1401, 1430, 1430, 1454, 1481, 1487, 1490, 1495, 1510, 1513, 1520, 1525, 1532, 1631, 1648, 1703, 3004, 3028, 3029, 3033, 3036, 3093, 3103, 3104, 3106, 3110, 3111, 3115, 3117, 3133, 3145, 3167, 3182, 3199, 3215, 3798
Zero-point energy: 808.1 kJ/mol
Entropy at 298.15 K (vibrations below 60 cm^-1 counted as 60): 526.0 J/(mol K)
Rotational constants (GHz): 1.232, 0.243, 0.224